Geometry (computed, gas phase, Å, at the energy minimum):

**C=C[C@@H](OC/C=C/Cc1ccccc1)C1CCC1, C17H22O**

40
C17H22O
C 2.182 2.814 2.307
H -2.892 0.028 -2.812
C 0.908 3.124 -0.139
O -0.576 -2.709 -0.118
C 1.214 -1.751 1.185
H -1.030 -0.446 -4.410
C -1.871 0.002 -2.438
H -0.679 -2.401 1.936
H 0.700 -0.542 -1.878
C 1.280 -0.662 1.952
H -1.741 0.797 -1.701
H -3.322 -0.719 0.048
H 0.541 -1.848 -3.063
C 1.771 4.078 1.891
C 1.963 1.695 1.507
C 0.044 -2.683 1.164
H -4.292 -2.720 1.033
C -1.331 -1.542 -0.395
C -3.270 -2.716 0.683
C -2.732 -1.625 0.143
H -0.834 -0.671 0.055
H -1.824 -2.188 -2.374
H 3.196 -0.044 1.275
H 0.360 -3.708 1.348
H 2.678 2.697 3.261
C -0.717 -0.001 -3.467
C 1.134 4.237 0.667
H 1.137 1.001 -0.346
H 0.449 -0.435 2.615
C 2.413 0.319 1.944
C 0.018 -1.028 -2.577
H 2.024 -1.979 0.498
H -0.219 0.944 -3.671
C -1.330 -1.341 -1.895
H 1.949 4.936 2.524
H -2.696 -3.627 0.778
H 2.850 0.393 2.942
H 0.815 5.217 0.342
H 0.413 3.238 -1.094
C 1.318 1.865 0.281

Rotational constants (GHz): 0.557, 0.253, 0.207

**C=C[C@@H](OC/C=C\Cc1ccccc1)C1CCC1, C17H22O**

40
C17H22O
H 0.932 0.542 3.319
H 3.977 0.201 0.828
H 1.999 0.274 -2.815
H -1.777 -3.753 0.495
O 2.269 -0.720 1.352
C 1.195 1.852 -1.521
C -0.328 1.586 1.996
H 0.639 -2.106 2.835
C 0.253 -1.840 1.849
H -1.698 -1.311 1.028
C 2.026 0.637 -1.792
H 1.539 2.672 -2.158
H -0.694 3.759 -1.735
C 2.766 -0.042 -0.910
C 0.341 -3.040 0.881
H -0.770 1.645 1.008
C -1.124 2.769 -1.826
C -0.858 0.388 -1.893
H -3.127 3.503 -2.027
C 2.925 0.258 0.551
H -1.841 -1.815 2.721
H -0.595 2.357 2.706
C -1.286 -1.965 1.798
C -2.495 2.627 -1.989
C 0.497 0.592 2.325
C -2.233 0.240 -2.057
C -3.057 1.357 -2.102
H 1.125 -3.773 1.051
H -0.227 -0.490 -1.856
H 3.293 -0.925 -1.255
H 0.478 -0.305 0.398
C -1.106 -3.409 1.278
C 0.858 -0.532 1.402
H -2.657 -0.750 -2.149
H -1.119 -4.128 2.096
H 1.328 2.187 -0.491
C -0.286 1.653 -1.769
H 0.398 -2.691 -0.152
H 2.565 1.257 0.806
H -4.124 1.243 -2.229

Rotational constants (GHz): 0.522, 0.324, 0.261

**COc1c(C(=O)O)ccc(Sc2ccccc2)c1F, C14H11FO3S**

30
C14H11FO3S
C -1.285 3.209 0.335
O 0.276 -3.744 0.880
C -0.984 -4.231 1.371
C 0.223 -2.476 0.351
C 0.444 -2.253 -1.012
C 0.175 0.131 -0.640
C -0.038 -0.082 0.724
H 2.202 4.825 -0.092
H 0.156 1.136 -1.034
H 1.947 2.763 1.262
C -1.141 4.367 -0.423
H 0.583 -0.784 -2.538
H 0.223 5.844 -1.170
C 1.090 3.217 0.786
C -0.002 -1.391 1.188
S -0.345 1.173 1.921
C 0.114 4.946 -0.580
C 0.415 -0.940 -1.482
H -1.725 -4.212 0.572
H -1.321 -3.633 2.213
O 0.883 -4.576 -1.552
H -0.805 -5.252 1.688
C -0.167 2.633 0.935
C 0.719 -3.333 -2.019
H 0.784 -4.558 -0.584
H -2.254 2.748 0.462
F -0.185 -1.616 2.498
O 0.798 -3.096 -3.195
C 1.228 4.373 0.026
H -2.007 4.813 -0.890

Rotational constants (GHz): 0.687, 0.187, 0.156

**O=C(O)NBr, CH2BrNO2**

7
CH2BrNO2
O -0.350 -1.295 -0.066
O -1.473 0.564 0.543
H -1.230 -1.661 0.073
C -0.456 0.012 0.205
H 0.633 1.668 0.039
N 0.750 0.672 0.136
Br 2.126 0.040 -0.930

Rotational constants (GHz): 10.709, 1.664, 1.455